**Electron affinities of radicals, computed (isolated molecules, 298.15 K, ±0.5 kcal/mol)**

radical: anion, electron affinity (kcal/mol)
[CH2]C(=O)c1c[nH]c(OC(C)=O)n1: [CH2-]C(=O)c1c[nH]c(OC(C)=O)n1, 41.8
[CH2]C(=O)Oc1nc(C(C)=O)c[nH]1: [CH2-]C(=O)Oc1nc(C(C)=O)c[nH]1, 65.7
CC(=O)OC1=NC(C(C)=O)=C[N]1: CC(=O)Oc1nc(C(C)=O)c[n-]1, 76.9